# Computed heats of reaction (gas phase, 298.15 K, ±2 to 5 kJ/mol)

reaction	ΔH (kJ/mol)	ΔG (kJ/mol)
CCNC(=O)CC=O + O = CCNC(=O)CC(O)O	-44	6
CCNC(=O)CC=O + [H][H] = CCNC(=O)CCO	-81	-44
FC(F)(F)c1ccc(C2CC2)c(C2CC2)c1 + ClCl = FC(F)(F)c1ccc(C2CC2Cl)c(C2CC2)c1 + Cl	-120	-116
FC(F)(F)c1ccc(C2CC2)c(C2CC2)c1 + C = Cc1ccc(C2CC2)c(C2CC2)c1 + FC(F)F	26	15
C[Si](C)(C)n1nnc(OC(=O)c2nnsn2)n1 + O = C[Si](C)(C)n1nnc(O)n1 + O=C(O)c1nnsn1	-24	-31
C[Si](C)(C)n1nnc(OC(=O)c2nnsn2)n1 + ClCl = C[Si](C)(CCl)n1nnc(OC(=O)c2nnsn2)n1 + Cl	-100	-98
O=CCC=CC(=O)CCO + [H][H] = O=CCCCC(=O)CCO	-119	-82
O=CCC=CC(=O)CCO + ClCl = O=CCC=CC(=O)CC(O)Cl + Cl	-139	-135
CP(C)CNC(=O)C(N)CN + ClCl = CP(C)C(Cl)NC(=O)C(N)CN + Cl	-120	-120
CP(C)CNC(=O)C(N)CN + C = CC(N)C(=O)NCP(C)C + CN	32	21
N#CC(O)(CCF)C(F)(F)F + C = CC#N + OC(CCF)C(F)(F)F	-24	-32
N#CC(O)(CCF)C(F)(F)F + C = CC(O)(C#N)CCF + FC(F)F	-2	-10
CSC1CCN(CN)C(=O)C1 + ClCl = CSC1(Cl)CCN(CN)C(=O)C1 + Cl	-132	-126
CSC1CCN(CN)C(=O)C1 + OO = CS(=O)C1CCN(CN)C(=O)C1 + O	-219	-211
CS(=O)(=O)C1COC(C(F)(F)F)C1 + ClCl = CS(=O)(=O)C1COC(Cl)(C(F)(F)F)C1 + Cl	-121	-119
CS(=O)(=O)C1COC(C(F)(F)F)C1 + C = CC1CC(S(C)(=O)=O)CO1 + FC(F)F	19	10
Oc1ccnc(O)n1 + ClCl = Oc1ncc(Cl)c(O)n1 + Cl	-105	-103
Oc1ccnc(O)n1 + ClCl = Oc1cc(Cl)nc(O)n1 + Cl	-126	-124
CN(C)c1nc(N)c[nH]1 + O[N+](=O)[O-] = CN(C)c1nc(N)c([N+](=O)[O-])[nH]1 + O	-168	-161
CN(C)c1nc(N)c[nH]1 + ClCl = CN(CCl)c1nc(N)c[nH]1 + Cl	-140	-136
COC1CCCCC(N)(OC(=O)c2cnc(N)nc2)C1 + ClCl = COC1CC(Cl)CCC(N)(OC(=O)c2cnc(N)nc2)C1 + Cl	-129	-127
COC1CCCCC(N)(OC(=O)c2cnc(N)nc2)C1 + O[N+](=O)[O-] = COC1CCCCC(N)(OC(=O)c2cnc(N)nc2[N+](=O)[O-])C1 + O	-102	-98
CN(C)c1ccc2c([N+](=O)[O-])c[nH]c2c1 + 3 [H][H] = CN(C)c1ccc2c(N)c[nH]c2c1 + 2 O	-433	-421
CN(C)c1ccc2c([N+](=O)[O-])c[nH]c2c1 + ClCl = CN(C)c1ccc2c([N+](=O)[O-])c(Cl)[nH]c2c1 + Cl	-101	-99